Calculated positions (Å), relaxed positions (Å), forces (kJ/mol/Å, ±0.9) and work on the way back, half of force times distance (kJ/mol), a distorted molecule. Atoms in the order of the SMILES, hydrogens last

# COCOCOCCCO

atom x y z x0 y0 z0 Fx Fy Fz work
C1 2.516 -0.249 -1.259 2.555 -0.303 -1.225 -114.5 -264.7 -109.1 3.1
O2 1.069 -0.288 -1.101 1.155 -0.204 -1.046 244.7 157.0 -46.5 15.8
C3 0.542 0.628 -2.087 0.556 0.526 -2.088 189.4 -575.4 -158.9 30.8
O4 -0.740 0.413 -1.941 -0.822 0.492 -1.958 -468.2 155.3 -7.6 25.4
C5 -1.384 1.248 -0.992 -1.342 1.381 -0.995 382.5 386.0 -17.7 33.7
O6 -0.875 0.937 0.331 -1.071 1.015 0.315 -384.1 -30.4 -102.2 37.3
C7 -1.738 -0.138 0.785 -1.776 -0.157 0.722 -358.8 -111.9 -418.8 21.1
C8 -1.367 -0.556 2.065 -1.298 -0.564 2.099 210.6 205.0 375.5 12.8
C9 0.069 -0.944 2.038 0.112 -1.137 2.111 311.7 -557.2 398.2 75.0
O10 1.223 -0.031 1.821 1.115 -0.179 1.847 -107.3 -258.8 638.4 33.2
H11 2.897 0.735 -1.411 3.015 0.688 -1.293 26.1 83.6 48.1 2.4
H12 2.881 -0.791 -0.369 2.946 -0.817 -0.354 33.0 48.4 -71.9 -0.1
H13 2.727 -0.797 -2.265 2.794 -0.868 -2.129 6.5 52.0 169.4 9.9
H14 0.832 0.091 -3.126 0.797 0.065 -3.050 -29.3 173.8 174.4 4.9
H15 0.899 1.590 -1.966 0.924 1.562 -2.067 62.5 209.9 25.3 -3.4
H16 -0.982 2.458 -1.094 -0.903 2.372 -1.129 -88.6 -313.6 -9.5 10.2
H17 -2.434 1.316 -1.255 -2.417 1.401 -1.186 -20.6 -79.8 85.7 -0.6
H18 -1.598 -1.007 0.052 -1.592 -0.961 0.004 -2.4 98.9 72.2 0.5
H19 -2.978 -0.023 0.735 -2.849 0.063 0.727 294.6 76.2 -6.7 22.3
H20 -1.814 -1.417 2.483 -1.983 -1.329 2.474 -103.2 -80.5 -7.3 5.2
H21 -1.521 0.277 2.801 -1.353 0.292 2.772 8.8 -58.5 -44.0 0.9
H22 0.091 -1.937 1.345 0.168 -1.963 1.391 48.6 241.5 84.1 0.7
H23 0.317 -1.638 3.201 0.333 -1.544 3.098 -58.5 234.2 -306.6 26.3
H24 0.928 0.035 1.014 0.938 0.168 0.965 -83.7 208.7 -764.5 32.2

Sum of the work: 399.6 kJ/mol. Energy above the relaxed shape: 444.1 kJ/mol